Reaction energies, calculated (isolated molecules, 298.15 K, from a machine-learned potential, ±0.5 kcal/mol)

| reaction | type | reaction enthalpy (kcal/mol) | Gibbs energy of reaction (kcal/mol) | log10 K |
| --- | --- | --- | --- | --- |
| OCC(O)CC1CC1 ⇌ O=CC(O)CC1CC1 + [H][H] | loss of hydrogen from the alcohol | 17.9 | 9.0 | -6.6 |
| OCC(O)CC1CC1 ⇌ OC=CCC1CC1 + O | loss of water | 9.0 | -2.3 | 1.7 |
| OCC(O)CC1CC1 ⇌ C=C(O)CC1CC1 + O | loss of water | 5.2 | -6.2 | 4.6 |
| OCC(O)CC1CC1 + C ⇌ CCO + OCCC1CC1 | exchange of groups with methane | 8.2 | 5.6 | -4.1 |
| OCCC(O)CO ⇌ O=CC(O)CCO + [H][H] | loss of hydrogen from the alcohol | 17.9 | 8.5 | -6.2 |
| OCCC(O)CO + ClCl ⇌ OCCC(O)C(O)Cl + Cl | chlorination of a saturated carbon | -33.4 | -33.2 | 24.3 |
| OCCC(O)CO + C ⇌ CCCO + OCCO | exchange of groups with methane | 8.9 | 5.4 | -3.9 |
| OCCC(O)CO + ClCl ⇌ OCCC(O)(Cl)CO + Cl | chlorination of a saturated carbon | -36.0 | -35.5 | 26.0 |